**Calculated bond dissociation enthalpies (isolated molecules, 298.15 K, machine-learned potential, ±0.02 eV)**

Cc1cocc1C=O:

bond	radicals formed	bond dissociation enthalpy (eV)
C-H	Cc1cocc1[C]=O + [H]	3.906
C-H	[CH2]c1cocc1C=O + [H]	3.950
C-C	Cc1[c]coc1 + [CH]=O	4.616
C-C	[CH3] + O=Cc1[c]coc1	4.896
C-H	Cc1co[c]c1C=O + [H]	5.174
C-H	Cc1[c]occ1C=O + [H]	5.223

CC(=O)COCCl:

bond	radicals formed	bond dissociation enthalpy (eV)
C-O	[CH2]C(C)=O + [O]CCl	3.392
C-C	C[C]=O + [CH2]OCCl	3.478
C-Cl	[CH2]OCC(C)=O + [Cl]	3.612
C-C	[CH3] + O=[C]COCCl	3.678
C-O	CC(=O)C[O] + [CH2]Cl	3.687
C-H	CC(=O)[CH]OCCl + [H]	3.778
C-H	[CH2]C(=O)COCCl + [H]	4.155
C-H	CC(=O)CO[CH]Cl + [H]	4.199

NNC1COC1:

bond	radicals formed	bond dissociation enthalpy (eV)
N-N	[NH2] + [NH]C1COC1	2.789
C-N	[NH]N + [CH]1COC1	3.015
N-H	N[N]C1COC1 + [H]	3.425
N-H	[NH]NC1COC1 + [H]	3.518
C-H	NN[C]1COC1 + [H]	4.099
C-H	NNC1[CH]OC1 + [H]	4.103

O=CC=CC=CCO:

bond	radicals formed	bond dissociation enthalpy (eV)
C-O	[CH2]C=CC=CC=O + [OH]	3.127
C-H	O=CC=CC=C[CH]O + [H]	3.190
C-H	O=[C]C=CC=CCO + [H]	3.914
C-C	[CH]=CC=CC=O + [CH2]O	4.279
C-C	[CH]=O + [CH]=CC=CCO	4.280
C-H	O=CC=C[C]=CCO + [H]	4.307
C-H	O=CC=[C]C=CCO + [H]	4.463
O-H	[O]CC=CC=CC=O + [H]	4.592
C-H	O=CC=CC=[C]CO + [H]	4.773
C-H	O=C[C]=CC=CCO + [H]	4.918
C-C	[CH]=CC=O + [CH]=CCO	5.140